Vibrations, computed (isolated molecules, harmonic)

CCOC[C@H](C)c1cc[nH]n1, C8H14N2O:

Frequencies (harmonic, cm-1): 30, 52, 62, 119, 148, 157, 213, 249, 252, 299, 330, 423, 444, 494, 600, 662, 679, 743, 778, 824, 872, 905, 910, 947, 975, 985, 1010, 1052, 1066, 1104, 1121, 1147, 1170, 1184, 1193, 1200, 1268, 1299, 1306, 1342, 1353, 1386, 1406, 1415, 1418, 1452, 1486, 1493, 1496, 1502, 1508, 1511, 1519, 1537, 1577, 2970, 2982, 3012, 3016, 3041, 3049, 3060, 3116, 3129, 3133, 3135, 3263, 3286, 3695
Zero-point energy: 571.6 kJ/mol
Entropy at 298.15 K (vibrations below 60 cm^-1 counted as 60): 448.9 J/(mol K)
Rotational constants (GHz): 1.820, 0.653, 0.553

CC(C)c1cc(-c2ccc(N)cc2)n[nH]1, C12H15N3:

Frequencies (harmonic, cm-1): 4, 11, 62, 86, 120, 191, 214, 234, 261, 271, 287, 346, 352, 368, 411, 422, 453, 488, 507, 537, 602, 641, 650, 681, 704, 711, 744, 802, 827, 836, 851, 904, 934, 952, 966, 978, 981, 1030, 1033, 1068, 1093, 1108, 1139, 1145, 1166, 1197, 1204, 1230, 1271, 1304, 1318, 1342, 1354, 1379, 1404, 1422, 1428, 1463, 1486, 1493, 1496, 1502, 1510, 1518, 1577, 1612, 1636, 1658, 1676, 3020, 3034, 3039, 3112, 3116, 3118, 3126, 3170, 3171, 3191, 3207, 3265, 3563, 3665, 3676
Zero-point energy: 664.7 kJ/mol
Entropy at 298.15 K (vibrations below 60 cm^-1 counted as 60): 493.0 J/(mol K)
Rotational constants (GHz): 1.928, 0.249, 0.229

C#CC/C=C/[C@H](OC=C)P(C)C, C10H15OP:

Frequencies (harmonic, cm-1): 33, 56, 71, 76, 104, 153, 165, 172, 187, 196, 225, 235, 250, 265, 306, 325, 364, 389, 556, 586, 644, 654, 682, 698, 710, 732, 770, 808, 836, 842, 856, 896, 904, 939, 966, 971, 985, 998, 1000, 1060, 1100, 1215, 1236, 1241, 1279, 1311, 1324, 1330, 1348, 1361, 1366, 1442, 1463, 1472, 1474, 1475, 1484, 1676, 1726, 2179, 3006, 3032, 3035, 3038, 3062, 3125, 3128, 3130, 3134, 3163, 3172, 3178, 3199, 3273, 3464
Zero-point energy: 582.0 kJ/mol
Entropy at 298.15 K (vibrations below 60 cm^-1 counted as 60): 513.9 J/(mol K)
Rotational constants (GHz): 1.027, 0.515, 0.400